Calculated proton affinities (isolated molecules, 298.15 K, from a machine-learned potential, ±3 kJ/mol):

C=Cc1nc2ccc(S)cc2[nH]1

ion formed                   atom  proton affinity (kJ/mol)
C=Cc1[nH]c2cc(S)ccc2[nH+]1   N     962
C=Cc1nc2ccc([SH2+])cc2[nH]1  S     814

C=Cc1nc2ccc([N+](=O)[O-])cc2[nH]1

ion formed                             atom  proton affinity (kJ/mol)
C=Cc1[nH]c2cc([N+](=O)[O-])ccc2[nH+]1  N     923

CC(=O)Nc1ccc2nc(C(=O)O)[nH]c2c1

ion formed                            atom  proton affinity (kJ/mol)
CC(=O)Nc1ccc2[nH+]c(C(=O)O)[nH]c2c1   N     939
CC(=[OH+])Nc1ccc2nc(C(=O)O)[nH]c2c1   O     870
CC(=O)Nc1ccc2nc(C(O)=[OH+])[nH]c2c1   O     855
CC(=O)Nc1ccc2nc(C(=O)[OH2+])[nH]c2c1  O     770

CC(=O)Nc1ccc2nc(C(C)(C)C)[nH]c2c1

ion formed                             atom  proton affinity (kJ/mol)
CC(=O)Nc1ccc2[nH+]c(C(C)(C)C)[nH]c2c1  N     993
CC(=[OH+])Nc1ccc2nc(C(C)(C)C)[nH]c2c1  O     903

CC(=O)Nc1ccc2nc(C(C)=O)[nH]c2c1

ion formed                           atom  proton affinity (kJ/mol)
CC(=O)Nc1ccc2[nH+]c(C(C)=O)[nH]c2c1  N     941
CC(=O)c1nc2ccc(NC(C)=[OH+])cc2[nH]1  O     896

CC(=O)Nc1ccc2nc(C(F)(F)F)[nH]c2c1

ion formed                             atom  proton affinity (kJ/mol)
CC(=O)Nc1ccc2[nH+]c(C(F)(F)F)[nH]c2c1  N     923
CC(=[OH+])Nc1ccc2nc(C(F)(F)F)[nH]c2c1  O     884

CC(=O)Nc1ccc2nc(C)[nH]c2c1

ion formed                      atom  proton affinity (kJ/mol)
CC(=O)Nc1ccc2[nH+]c(C)[nH]c2c1  N     980
CC(=[OH+])Nc1ccc2nc(C)[nH]c2c1  O     914

CC(=O)Nc1ccc2nc(C=O)[nH]c2c1

ion formed                        atom  proton affinity (kJ/mol)
CC(=O)Nc1ccc2[nH+]c(C=O)[nH]c2c1  N     928
CC(=[OH+])Nc1ccc2nc(C=O)[nH]c2c1  O     876
CC(=O)Nc1ccc2nc(C=[OH+])[nH]c2c1  O     870

CC(=O)Nc1ccc2nc(Cl)[nH]c2c1

ion formed                       atom  proton affinity (kJ/mol)
CC(=O)Nc1ccc2[nH+]c(Cl)[nH]c2c1  N     941
CC(=[OH+])Nc1ccc2nc(Cl)[nH]c2c1  O     897

CC(=O)Nc1ccc2nc(N(C)C)[nH]c2c1

ion formed                          atom  proton affinity (kJ/mol)
CC(=O)Nc1ccc2[nH+]c(N(C)C)[nH]c2c1  N     1002
CC(=[OH+])Nc1ccc2nc(N(C)C)[nH]c2c1  O     934
CC(=O)Nc1ccc2nc([NH+](C)C)[nH]c2c1  N     905

CC(=O)Nc1ccc2nc(OC(C)=O)[nH]c2c1

ion formed                            atom  proton affinity (kJ/mol)
CC(=O)Nc1ccc2[nH+]c(OC(C)=O)[nH]c2c1  N     969
CC(=O)Oc1nc2ccc(NC(C)=[OH+])cc2[nH]1  O     915

CC(=O)Nc1ccc2nc([N+](=O)[O-])[nH]c2c1

ion formed                                 atom  proton affinity (kJ/mol)
CC(=O)Nc1ccc2[nH+]c([N+](=O)[O-])[nH]c2c1  N     903
CC(=[OH+])Nc1ccc2nc([N+](=O)[O-])[nH]c2c1  O     861